Relaxed molecules, computed positions (nm). Atoms in no particular order

19
C6H9NO3
H -0.1812 -0.1752 0.1566
O 0.1604 -0.1090 0.0045
C -0.0132 0.0690 0.2774
C 0.0799 -0.0329 -0.0402
H -0.0189 0.0368 0.3804
H -0.0434 0.1770 -0.4006
C 0.0217 0.1105 -0.3460
O 0.0935 -0.0007 -0.1732
H -0.0870 -0.1799 0.3062
O 0.1219 0.0590 -0.4167
C -0.0340 0.0314 0.0347
H 0.1727 0.0017 -0.3576
N -0.0048 0.0896 -0.2228
H -0.0218 0.1394 0.0280
C -0.0826 -0.1569 0.2000
H 0.0161 0.1714 0.2585
C -0.0409 -0.0148 0.1775
H -0.1263 0.0086 -0.0191
H -0.0123 -0.2253 0.1525

Bonds of each atom but hydrogen, with their lengths:
O2: C4 0.1195
C3: H5 0.1081, H16 0.1082, C17 0.1333
C4: O2 0.1195, O8 0.1375, C11 0.1507
C7: H6 0.1079, O10 0.1330, N13 0.1277
O8: C4 0.1375, N13 0.1424
O10: C7 0.1330, H12 0.0967
C11: C4 0.1507, H14 0.1089, C17 0.1502, H18 0.1092
N13: C7 0.1277, O8 0.1424
C15: H1 0.1093, H9 0.1088, C17 0.1498, H19 0.1090
C17: C3 0.1333, C11 0.1502, C15 0.1498

Double bonds: O2=C4, C3=C17, C7=N13

SMILES: C=C(C)CC(=O)O/N=C\O

Atoms in the order of the SMILES: C3, C17, C15, C11, C4, O2, O8, N13, C7, O10

22
C10H8O3S
H 0.2958 -0.0567 0.1517
C -0.2736 -0.2445 0.1397
C -0.0173 0.3116 -0.1693
O 0.3519 -0.0256 0.0776
H -0.1192 0.3036 -0.1338
C 0.2731 0.0215 -0.0188
C -0.1419 -0.1364 -0.0159
C -0.0627 -0.1268 0.0966
H -0.3388 -0.2228 -0.0655
H 0.1780 0.2307 -0.1677
H -0.0607 0.1132 -0.0091
S -0.1365 -0.2031 0.2319
C 0.1255 0.0223 0.0113
H -0.3553 -0.2973 0.1860
H 0.0059 0.3930 -0.2364
O 0.3179 0.0617 -0.1230
H -0.1119 -0.0989 -0.1125
C 0.0427 0.1156 -0.0413
O 0.1412 -0.1078 0.2082
C 0.0725 -0.0730 0.1123
C 0.0767 0.2238 -0.1314
C -0.2633 -0.2041 0.0091

Bonds of each atom but hydrogen, with their lengths:
C2: S12 0.1703, H14 0.1077, C22 0.1371
C3: H5 0.1082, H15 0.1080, C21 0.1341
O4: H1 0.0980, C6 0.1331
C6: O4 0.1331, C13 0.1506, O16 0.1203
C7: C8 0.1379, H17 0.1079, C22 0.1412
C8: C7 0.1379, S12 0.1720, C20 0.1464
S12: C2 0.1703, C8 0.1720
C13: C6 0.1506, C18 0.1354, C20 0.1486
O16: C6 0.1203
C18: H11 0.1083, C13 0.1354, C21 0.1448
O19: C20 0.1230
C20: C8 0.1464, C13 0.1486, O19 0.1230
C21: C3 0.1341, H10 0.1078, C18 0.1448
C22: C2 0.1371, C7 0.1412, H9 0.1078

Double bonds: C3=C21, C6=O16, C13=C18, O19=C20
Aromatic bonds: C2:S12, C2:C22, C7:C8, C7:C22, C8:S12

SMILES: C=C/C=C(\C(=O)O)C(=O)c1cccs1

Atoms in the order of the SMILES: C3, C21, C18, C13, C6, O16, O4, C20, O19, C8, C7, C22, C2, S12